# Reaction energies, computed (gas phase, 298.15 K, ±0.4 to 0.9 kcal/mol)

reaction	type	reaction enthalpy (kcal/mol)	Gibbs energy of reaction (kcal/mol)	log10 K
C#CC(C)(O)O ⇌ C#CC(=C)O + O	loss of water	13.1	1.7	-1.3
C#CC(C)(O)O + [H][H] ⇌ C=CC(C)(O)O	hydrogenation of the C#C bond to C=C	-44.8	-35.8	26.3
C#CC(C)(O)O + C ⇌ C#CC(O)O + CC	exchange of groups with methane	8.4	7.3	-5.3
C#CC(C)(O)O + ClCl ⇌ C#CC(O)(O)CCl + Cl	chlorination of a saturated carbon	-27.1	-26.4	19.4
C#CCC(C)(O)O + [H][H] ⇌ C=CCC(C)(O)O	hydrogenation of the C#C bond to C=C	-41.0	-32.1	23.5
C#CCC(C)(O)O ⇌ C#CC=C(C)O + O	loss of water	9.6	-1.9	1.4
C#CCC(C)(O)O + C ⇌ C#CCC(O)O + CC	exchange of groups with methane	8.4	7.2	-5.3
C#CCC(C)(O)O + ClCl ⇌ C#CCC(O)(O)CCl + Cl	chlorination of a saturated carbon	-26.8	-26.2	19.2
C#CCC(O)(O)Cc1ccc(F)cc1 ⇌ C#CC=C(O)Cc1ccc(F)cc1 + O	loss of water	10.9	-0.8	0.6
C#CCC(O)(O)Cc1ccc(F)cc1 + O[N+](=O)[O-] ⇌ C#CCC(O)(O)Cc1ccc(F)c([N+](=O)[O-])c1 + O	nitration of the aromatic ring with nitric acid	-23.2	-21.6	15.9
C#CCC(O)(O)Cc1ccc(F)cc1 + [H][H] ⇌ C=CCC(O)(O)Cc1ccc(F)cc1	hydrogenation of the C#C bond to C=C	-41.0	-32.1	23.5
C#CCC(O)(O)Cc1ccc(F)cc1 + C ⇌ C#CCC(C)(O)O + Cc1ccc(F)cc1	exchange of groups with methane	3.5	0.3	-0.2
C#CCC(O)(O)c1ccc(C)cc1 + ClCl ⇌ C#CC(Cl)C(O)(O)c1ccc(C)cc1 + Cl	chlorination of a saturated carbon	-25.0	-24.2	17.8
C#CCC(O)(O)c1ccc(C)cc1 + [H][H] ⇌ C=CCC(O)(O)c1ccc(C)cc1	hydrogenation of the C#C bond to C=C	-41.0	-32.1	23.5
C#CCC(O)(O)c1ccc(C)cc1 + ClCl ⇌ C#CCC(O)(O)c1ccc(CCl)cc1 + Cl	chlorination of a saturated carbon	-27.1	-26.0	19.1
C#CCC(O)(O)c1ccc(C)cc1 + O[N+](=O)[O-] ⇌ C#CCC(O)(O)c1ccc(C)cc1[N+](=O)[O-] + O	nitration of the aromatic ring with nitric acid	-25.7	-23.4	17.1
C#CCCC(O)(O)CC#N ⇌ C#CCCC(O)=CC#N + O	loss of water	11.8	-0.2	0.1
C#CCCC(O)(O)CC#N + C ⇌ C#CCCC(O)O + CCC#N	exchange of groups with methane	7.2	4.6	-3.4
C#CCCC(O)(O)CC#N + [H][H] ⇌ C=CCCC(O)(O)CC#N	hydrogenation of the C#C bond to C=C	-38.7	-30.6	22.4
C#CCCC(O)(O)CC#N + ClCl ⇌ C#CCC(Cl)C(O)(O)CC#N + Cl	chlorination of a saturated carbon	-26.7	-26.1	19.2
C#CCCC(O)(O)NC(C)=O + O ⇌ C#CCCC(N)(O)O + CC(=O)O	hydrolysis of the C(=O)-N bond	5.4	3.5	-2.6
C#CCCC(O)(O)NC(C)=O + ClCl ⇌ C#CCC(Cl)C(O)(O)NC(C)=O + Cl	chlorination of a saturated carbon	-27.0	-26.1	19.1
C#CCCC(O)(O)NC(C)=O + [H][H] ⇌ C=CCCC(O)(O)NC(C)=O	hydrogenation of the C#C bond to C=C	-38.1	-29.1	21.3
C#CCCC(O)(O)NC(C)=O ⇌ C#CCC=C(O)NC(C)=O + O	loss of water	19.1	6.8	-5.0